**Calculated effects of one substituent (isolated molecules, 298.15 K, from a machine-learned potential, ±0.02 eV)**

Hydrogenation of the C=C bond with [H][H]

| substituent | molecule | product | reaction enthalpy (eV) |
| --- | --- | --- | --- |
| hydroxy | C=CC(CCO)OC(=O)CO | CCC(CCO)OC(=O)CO | -1.248 |
| 2-oxopropyl | C=CC(CCO)OC(=O)CCC(C)=O | CCC(CCO)OC(=O)CCC(C)=O | -1.374 |
| H | C=CC(CCO)OC(C)=O | CCC(CCO)OC(C)=O | -1.391 |
| 4-methoxyphenyl | C=CC(CCO)OC(=O)Cc1ccc(OC)cc1 | CCC(CCO)OC(=O)Cc1ccc(OC)cc1 | -1.256 |
| methylsulfonyl | C=CC(CCO)OC(=O)CS(C)(=O)=O | CCC(CCO)OC(=O)CS(C)(=O)=O | -1.296 |
| 4-cyanophenyl | C=CC(CCO)OC(=O)Cc1ccc(C#N)cc1 | CCC(CCO)OC(=O)Cc1ccc(C#N)cc1 | -1.397 |

Proton affinity

| substituent | molecule | product | proton affinity (eV) |
| --- | --- | --- | --- |
| tert-butyl | CC(C)(C)NC(=S)NC1CCC1 | CC(C)(C)NC(=[SH+])NC1CCC1 | 9.900 |
| chloromethyl | S=C(NCCl)NC1CCC1 | [SH+]=C(NCCl)NC1CCC1 | 9.535 |
| H | NC(=S)NC1CCC1 | NC(=[SH+])NC1CCC1 | 9.633 |
| chloro | S=C(NCl)NC1CCC1 | [SH+]=C(NCl)NC1CCC1 | 9.289 |
| 4-aminophenyl | Nc1ccc(NC(=S)NC2CCC2)cc1 | Nc1ccc(NC(=[SH+])NC2CCC2)cc1 | 9.966 |
| trimethylsilyl | C[Si](C)(C)NC(=S)NC1CCC1 | C[Si](C)(C)NC(=[SH+])NC1CCC1 | 9.868 |
| oxiranyl | S=C(NC1CCC1)NC1CO1 | [SH+]=C(NC1CCC1)NC1CO1 | 9.641 |
| 4-methoxyphenyl | COc1ccc(NC(=S)NC2CCC2)cc1 | COc1ccc(NC(=[SH+])NC2CCC2)cc1 | 9.913 |

| substituent | molecule | product | proton affinity (eV) |
| --- | --- | --- | --- |
| ethyl | CCc1cnccc1SC | CCc1c[nH+]ccc1SC | 10.069 |
| dimethylamino | CSc1ccncc1N(C)C | CSc1cc[nH+]cc1N(C)C | 10.144 |
| cyclopropyl | CSc1ccncc1C1CC1 | CSc1cc[nH+]cc1C1CC1 | 10.274 |
| chloro | CSc1ccncc1Cl | CSc1cc[nH+]cc1Cl | 9.611 |
| acetyl | CSc1ccncc1C(C)=O | CSc1cc[nH+]cc1C(C)=O | 9.770 |
| methylthio | CSc1ccncc1SC | CSc1cc[nH+]cc1SC | 9.934 |
| methyl | CSc1ccncc1C | CSc1cc[nH+]cc1C | 10.198 |
| acetoxy | CSc1ccncc1OC(C)=O | CSc1cc[nH+]cc1OC(C)=O | 9.989 |
| formyl | CSc1ccncc1C=O | CSc1cc[nH+]cc1C=O | 9.713 |
| trifluoromethyl | CSc1ccncc1C(F)(F)F | CSc1cc[nH+]cc1C(F)(F)F | 9.734 |
| tert-butyl | CSc1ccncc1C(C)(C)C | CSc1cc[nH+]cc1C(C)(C)C | 10.207 |
| aminomethyl | CSc1ccncc1CN | CSc1cc[nH+]cc1CN | 10.168 |